## Calculated bonds broken and formed (gas phase, 298.15 K, bond dissociation enthalpies in kcal/mol, ±0.5 kcal/mol)

CC(C)(C)CC1CCO1 + ammonia, N → NCC1CCO1 + isobutane, CC(C)C; broken C-C in CC(C)(C)CC1CCO1 86.0, N-H in ammonia, N 107.2; formed C-N in NCC1CCO1 87.0, C-H in isobutane, CC(C)C 96.8; ΔH 193.2 - 183.8 = 9.4 kcal/mol